# Calculated enthalpies of isomers of C15H13NS (gas phase, 298.15 K, machine-learned potential, ±3 kJ/mol)

isomer,relative enthalpy (kJ/mol)
Sc1cccc2cc(Cc3ccccc3)[nH]c12,0
CSc1ccc2c(-c3ccccc3)c[nH]c2c1,13
CSCc1cccc(-c2ccc(C#N)cc2)c1,40
N#Cc1ccc(CSCc2ccccc2)cc1,49
CS[C@H](c1ccccc1)c1ccc(C#N)cc1,57
N#Cc1ccc([C@H]2CC[C@@H]2c2cccs2)cc1,130
C#Cc1cccc2c1CC[C@H]2Sc1ccc[nH]1,187
C#CNc1ccc(CSc2ccccc2)cc1,230